Reaction enthalpies from bond strengths (calculated, gas phase, 298.15 K, bond dissociation enthalpies in kJ/mol, machine-learned potential, ±2 kJ/mol)

C=Cc1ccncc1C(=O)O + [H][H] -> C=C + O=C(O)c1cccnc1
Broken: C-C in C=Cc1ccncc1C(=O)O 478.5, H-H in [H][H] 435.4
Formed: C-H in C=C 462.1, C-H in O=C(O)c1cccnc1 475.0
ΔH = 913.9 - 937.1 = -23.2 kJ/mol

C=CC(COC)OC#N + C -> COC#N + C=CCCOC
Broken: O-C in C=CC(COC)OC#N 224.0, C-H in C 438.0
Formed: O-C in COC#N 268.6, C-H in C=CCCOC 361.6
ΔH = 662.0 - 630.2 = 31.8 kJ/mol